# Reaction thermochemistry (computed, gas phase, 298.15 K, ±0.5 to 1.1 kcal/mol)

reaction: type, ΔH (kcal/mol)
O=S(=O)(Nc1cc(B(O)O)ncc1O)c1cn[nH]n1 + ClCl → O=S(=O)(Nc1cc(B(O)O)ncc1O)c1n[nH]nc1Cl + Cl: chlorination of the aromatic ring, -23.7
O=S(=O)(Nc1cc(B(O)O)ncc1O)c1cn[nH]n1 + O[N+](=O)[O-] → O=[N+]([O-])c1n[nH]nc1S(=O)(=O)Nc1cc(B(O)O)ncc1O + O: nitration of the aromatic ring with nitric acid, -18.6
O=S(=O)(Nc1cc(B(O)O)ncc1O)c1cn[nH]n1 + ClCl → O=S(=O)(Nc1c(O)cnc(B(O)O)c1Cl)c1cn[nH]n1 + Cl: chlorination of the aromatic ring, -21.6
O=S(=O)(Nc1cc(B(O)O)ncc1O)c1cn[nH]n1 + O[N+](=O)[O-] → O=[N+]([O-])c1c(B(O)O)ncc(O)c1NS(=O)(=O)c1cn[nH]n1 + O: nitration of the aromatic ring with nitric acid, -17.5
O=C1CC1CCO + O → OCCC1CC1(O)O: hydration of the carbonyl group, -18.9
O=C1CC1CCO + C → CCC1CC1=O + CO: exchange of groups with methane, 7.0
O=C1CC1CCO + ClCl → O=C1CC1C(Cl)CO + Cl: chlorination of a saturated carbon, -30.2
O=C1CC1CCO + NO → OCCC1CC1=NO + O: oxime formation, -14.0
O=C1CC1CCO + ClCl → O=C1CC1CC(O)Cl + Cl: chlorination of a saturated carbon, -34.7
O=C1CC1CCO + C#N → N#CC1(O)CC1CCO: addition of hydrogen cyanide to the carbonyl group, -26.0
O=C1CC1CCO + CO → COC1(O)CC1CCO: addition of methanol to the carbonyl group, -23.8
O=C1CC1CCO → O=CCC1CC1=O + [H][H]: loss of hydrogen from the alcohol, 18.8
C(=NCOc1ccccc1)Oc1ccccc1 + ClCl → Clc1ccc(OCN=COc2ccccc2)cc1 + Cl: chlorination of the aromatic ring, -28.9
C(=NCOc1ccccc1)Oc1ccccc1 + [H][H] → c1ccc(OCNCOc2ccccc2)cc1: hydrogenation of the C=N bond, -18.6
C(=NCOc1ccccc1)Oc1ccccc1 + O[N+](=O)[O-] → O=[N+]([O-])c1ccc(OC=NCOc2ccccc2)cc1 + O: nitration of the aromatic ring with nitric acid, -30.4
C(=NCOc1ccccc1)Oc1ccccc1 + ClCl → Clc1cccc(OC=NCOc2ccccc2)c1 + Cl: chlorination of the aromatic ring, -29.1
C(=NCOc1ccccc1)Oc1ccccc1 + ClCl → ClC(N=COc1ccccc1)Oc1ccccc1 + Cl: chlorination of a saturated carbon, -29.0
C(=NCOc1ccccc1)Oc1ccccc1 + O[N+](=O)[O-] → O=[N+]([O-])c1ccccc1OC=NCOc1ccccc1 + O: nitration of the aromatic ring with nitric acid, -26.7
CSC1CCC=C1[N+](=O)[O-] + Cl → CSC1CCCC1(Cl)[N+](=O)[O-]: addition of hydrogen chloride to the C=C bond, -10.5
CSC1CCC=C1[N+](=O)[O-] + O → CSC1CCC(O)C1[N+](=O)[O-]: addition of water to the C=C bond, -10.9
CSC1CCC=C1[N+](=O)[O-] + Br → CSC1CCCC1(Br)[N+](=O)[O-]: addition of hydrogen bromide to the C=C bond, -12.2
CSC1CCC=C1[N+](=O)[O-] + Br → CSC1CCC(Br)C1[N+](=O)[O-]: addition of hydrogen bromide to the C=C bond, -16.2
CSC1CCC=C1[N+](=O)[O-] + ClCl → O=[N+]([O-])C1=CCCC1SCCl + Cl: chlorination of a saturated carbon, -27.5
CSC1CCC=C1[N+](=O)[O-] + [H][H] → CSC1CCCC1[N+](=O)[O-]: hydrogenation of the C=C bond, -30.1
CSC1CCC=C1[N+](=O)[O-] + OO → CS(=O)C1CCC=C1[N+](=O)[O-] + O: oxidation of the sulfur atom with hydrogen peroxide, -53.1
CSC1CCC=C1[N+](=O)[O-] + Cl → CSC1CCC(Cl)C1[N+](=O)[O-]: addition of hydrogen chloride to the C=C bond, -14.1
C#CC1CC(C=C)OC1=O + C=CC=C → C#CC1CC(C2CC=CCC2)OC1=O: Diels-Alder reaction with 1,3-butadiene, -41.3
C#CC1CC(C=C)OC1=O + [H][H] → C#CC1CC(CC)OC1=O: hydrogenation of the C=C bond, -31.9
C#CC1CC(C=C)OC1=O + C → C#C + C=CC1CC(C)C(=O)O1: exchange of groups with methane, 3.1
C#CC1CC(C=C)OC1=O + Cl → C#CC1CC(C(C)Cl)OC1=O: addition of hydrogen chloride to the C=C bond, -18.0
C#CC1CC(C=C)OC1=O + ClCl → C#CC1C(=O)OC(C=C)C1Cl + Cl: chlorination of a saturated carbon, -27.2
C#CC1CC(C=C)OC1=O + ClCl → C#CC1(Cl)CC(C=C)OC1=O + Cl: chlorination of a saturated carbon, -25.1
C#CC1CC(C=C)OC1=O + Cl → C#CC1CC(CCCl)OC1=O: addition of hydrogen chloride to the C=C bond, -16.2
C#CC1CC(C=C)OC1=O + [H][H] → C=CC1CC(C=C)C(=O)O1: hydrogenation of the C#C bond to C=C, -42.8
C#Cc1c[nH]c2cc(C=C)ccc12 + C → C#Cc1c[nH]c2cc(C)ccc12 + C=C: exchange of groups with methane, 7.3
C#Cc1c[nH]c2cc(C=C)ccc12 + BrBr → C#Cc1c[nH]c2cc(C(Br)CBr)ccc12: addition of bromine to the C=C bond, -26.7
C#Cc1c[nH]c2cc(C=C)ccc12 + [H][H] → C=Cc1ccc2c(C=C)c[nH]c2c1: hydrogenation of the C#C bond to C=C, -40.0
C#Cc1c[nH]c2cc(C=C)ccc12 + ClCl → C#Cc1c[nH]c2cc(C=C)cc(Cl)c12 + Cl: chlorination of the aromatic ring, -28.0
C#Cc1c[nH]c2cc(C=C)ccc12 + O → C#Cc1c[nH]c2cc(CCO)ccc12: addition of water to the C=C bond, -7.5
C#Cc1c[nH]c2cc(C=C)ccc12 + ClCl → C#Cc1c[nH]c2cc(C=C)c(Cl)cc12 + Cl: chlorination of the aromatic ring, -28.0
C#Cc1c[nH]c2cc(C=C)ccc12 + O[N+](=O)[O-] → C#Cc1c([N+](=O)[O-])[nH]c2cc(C=C)ccc12 + O: nitration of the aromatic ring with nitric acid, -27.5
C#Cc1c[nH]c2cc(C=C)ccc12 + C=CC=C → C#Cc1c[nH]c2cc(C3CC=CCC3)ccc12: Diels-Alder reaction with 1,3-butadiene, -37.2
CC(=O)OCCc1cccc(OC(C)=O)c1 + O → CC(=O)O + CC(=O)Oc1cccc(CCO)c1: hydrolysis of the C(=O)-O bond, 2.8
CC(=O)OCCc1cccc(OC(C)=O)c1 + O → CC(=O)O + CC(=O)OCCc1cccc(O)c1: hydrolysis of the C(=O)-O bond, -2.2
CC(=O)OCCc1cccc(OC(C)=O)c1 + ClCl → CC(=O)OCCc1cccc(OC(C)=O)c1Cl + Cl: chlorination of the aromatic ring, -28.8
CC(=O)OCCc1cccc(OC(C)=O)c1 + ClCl → CC(=O)OCC(Cl)c1cccc(OC(C)=O)c1 + Cl: chlorination of a saturated carbon, -29.6
CC(=O)OCCc1cccc(OC(C)=O)c1 + C → CC + CC(=O)OCCc1cccc(OC=O)c1: exchange of groups with methane, 9.3
CC(=O)OCCc1cccc(OC(C)=O)c1 + ClCl → CC(=O)Oc1cccc(CCOC(=O)CCl)c1 + Cl: chlorination of a saturated carbon, -23.1
CC(=O)OCCc1cccc(OC(C)=O)c1 + O[N+](=O)[O-] → CC(=O)OCCc1cccc(OC(C)=O)c1[N+](=O)[O-] + O: nitration of the aromatic ring with nitric acid, -25.8
CC(=O)OCCc1cccc(OC(C)=O)c1 + ClCl → CC(=O)OCCc1cc(Cl)cc(OC(C)=O)c1 + Cl: chlorination of the aromatic ring, -28.9
N#CCC(N)CCc1ccccc1 + ClCl → N#CCC(N)CCc1ccccc1Cl + Cl: chlorination of the aromatic ring, -29.1
N#CCC(N)CCc1ccccc1 + O[N+](=O)[O-] → N#CCC(N)CCc1ccccc1[N+](=O)[O-] + O: nitration of the aromatic ring with nitric acid, -28.3
N#CCC(N)CCc1ccccc1 + O → NC(=O)CC(N)CCc1ccccc1: addition of water to the C≡N bond, -18.0
N#CCC(N)CCc1ccccc1 + ClCl → N#CCC(N)(Cl)CCc1ccccc1 + Cl: chlorination of a saturated carbon, -34.0
N#CCC(N)CCc1ccccc1 + ClCl → N#CCC(N)CCc1ccc(Cl)cc1 + Cl: chlorination of the aromatic ring, -29.3
N#CCC(N)CCc1ccccc1 + C → CCCc1ccccc1 + N#CCCN: exchange of groups with methane, 6.8
N#CCC(N)CCc1ccccc1 + ClCl → N#CCC(N)CC(Cl)c1ccccc1 + Cl: chlorination of a saturated carbon, -29.5
N#CCC(N)CCc1ccccc1 + C → C#N + CCC(N)CCc1ccccc1: exchange of groups with methane, 11.2